Geometry and vibrations (computed, gas phase, Å, at the energy minimum)

COC(=O)ON[C@]1(CO)[C@H](OC)C[C@@H](P(C)C)[C@H](P(C)C)[C@@]1(F)Cl, C14H27ClFNO5P2

Harmonic vibrations (cm^-1): 24, 27, 35, 46, 54, 63, 83, 95, 108, 119, 131, 136, 142, 151, 162, 169, 178, 182, 186, 196, 203, 210, 215, 229, 235, 248, 255, 259, 267, 274, 280, 297, 304, 316, 333, 343, 360, 410, 422, 426, 426, 446, 515, 524, 620, 641, 653, 681, 686, 713, 721, 728, 739, 745, 787, 790, 822, 827, 852, 874, 885, 894, 905, 916, 921, 939, 959, 962, 970, 980, 1009, 1020, 1054, 1070, 1097, 1103, 1122, 1134, 1150, 1165, 1171, 1176, 1186, 1190, 1217, 1225, 1230, 1260, 1270, 1299, 1311, 1315, 1323, 1325, 1329, 1331, 1355, 1369, 1388, 1407, 1412, 1431, 1462, 1464, 1469, 1475, 1476, 1479, 1482, 1484, 1484, 1490, 1492, 1498, 1503, 1508, 1511, 1512, 1517, 1813, 2994, 3007, 3028, 3029, 3030, 3033, 3039, 3053, 3064, 3068, 3072, 3088, 3110, 3111, 3116, 3117, 3119, 3122, 3125, 3128, 3129, 3129, 3143, 3153, 3185, 3438, 3817
Zero-point energy: 260.6 kcal/mol
Entropy at 298.15 K (vibrations below 60 cm^-1 counted as 60): 774.8 J/(mol K)
Rotational constants (GHz): 0.314, 0.133, 0.119

51
COC(=O)ON[C@]1(CO)[C@H](OC)C[C@@H](P(C)C)[C@H](P(C)C)[C@@]1(F)Cl
C -1.7543 2.6396 5.5992
C 1.2037 1.1856 -0.3959
C 1.1300 0.0503 -1.4345
H 2.6513 -2.6897 -1.3860
H -0.9088 -3.8984 -0.6101
H 0.6446 0.4738 -2.3144
C 0.2739 -1.1358 -0.9325
O -1.1764 2.0766 -1.8455
H -0.3505 -0.7622 -4.0342
H -1.7998 0.6232 1.2156
C -0.6759 2.4617 3.5637
H -0.6765 3.4790 -0.3997
H 3.2994 -1.7200 -0.0328
C -0.0940 1.5654 0.3529
H -1.8226 -0.9849 -3.0697
P 2.9254 -0.2827 -1.9443
C 3.3143 -1.8706 -1.1117
C 2.7346 -0.8357 -3.6877
H -1.6583 -0.1655 -1.0912
C -0.8634 -1.0756 2.7304
O -0.8603 2.6516 2.2524
F 2.1241 0.8158 0.5580
H 0.8928 1.7898 2.1170
O -0.0807 -0.2843 1.8642
N 0.3477 2.3856 1.4921
H -1.4198 -4.3144 -2.2418
H -1.6972 -0.4958 3.1400
H -0.4409 2.4697 -2.3222
C -1.0496 -0.6622 -0.3345
H -1.6191 -1.5133 0.0369
H 2.1341 -1.7342 -3.8139
H -2.2026 -2.9695 -1.4005
H -2.7387 2.9174 5.9562
H 3.7378 -1.0255 -4.0711
H -1.2651 -1.9591 2.2270
H -1.5199 1.6141 5.8711
H 2.3117 -0.0207 -4.2761
H -1.3202 -2.2122 -4.2440
C -1.0373 2.4557 -0.4883
Cl 1.8632 2.6644 -1.1867
C -0.8316 0.3010 0.8160
C -0.9629 -1.4925 -3.5069
C -1.2546 -3.4831 -1.5573
P 0.0527 -2.4118 -2.2812
H -0.2151 -1.3927 3.5417
O 0.3324 2.0747 4.0893
H -0.9956 3.3025 6.0054
H 0.8312 -1.6537 -0.1459
H -2.0312 2.4077 -0.0480
O -1.8162 2.7743 4.1734
H 4.3342 -2.1334 -1.3943

COC(=O)ON[C@]1(CO)[C@@H](OC)C[C@H](P(C)C)[C@H](P(C)C)[C@@]1(F)Cl, C14H27ClFNO5P2

Harmonic vibrations (cm^-1): 32, 42, 56, 67, 75, 81, 98, 104, 113, 131, 136, 140, 161, 166, 177, 181, 185, 190, 202, 206, 211, 215, 219, 233, 248, 254, 260, 270, 275, 288, 296, 308, 311, 322, 342, 361, 375, 383, 406, 444, 467, 512, 552, 584, 599, 611, 619, 677, 696, 699, 718, 724, 730, 750, 783, 803, 813, 829, 834, 876, 883, 898, 913, 917, 924, 954, 960, 966, 972, 978, 1012, 1018, 1032, 1051, 1097, 1111, 1115, 1136, 1145, 1168, 1172, 1190, 1192, 1208, 1213, 1231, 1231, 1262, 1280, 1294, 1296, 1299, 1312, 1315, 1325, 1328, 1346, 1355, 1390, 1392, 1411, 1463, 1466, 1470, 1471, 1472, 1478, 1481, 1482, 1485, 1487, 1487, 1496, 1497, 1498, 1503, 1511, 1521, 1528, 1840, 3008, 3020, 3022, 3026, 3026, 3029, 3034, 3037, 3043, 3066, 3073, 3086, 3107, 3108, 3115, 3115, 3118, 3123, 3123, 3133, 3142, 3150, 3151, 3152, 3181, 3500, 3728
Zero-point energy: 261.3 kcal/mol
Entropy at 298.15 K (vibrations below 60 cm^-1 counted as 60): 756.3 J/(mol K)
Rotational constants (GHz): 0.336, 0.137, 0.113

51
COC(=O)ON[C@]1(CO)[C@@H](OC)C[C@H](P(C)C)[C@H](P(C)C)[C@@]1(F)Cl
H -1.7959 2.6870 -3.0459
H -1.7198 0.4424 1.7429
H -2.5062 -1.5814 -2.9742
Cl -1.4011 -2.4485 0.9616
H 1.9884 -1.1775 0.8926
N -0.7643 0.4210 2.0848
H 1.1873 0.1129 6.4254
H -0.2730 -3.6485 -4.3137
C -2.4217 -2.5234 -2.4388
H 0.9021 -1.8616 2.1028
C -1.2526 2.1186 -2.2902
O -0.2983 -0.7458 5.2638
O 1.8945 -0.2247 2.7222
H -0.4730 0.5424 6.8830
H -0.2032 -1.8836 -4.2218
H -0.4138 2.7260 -1.9473
H 1.1561 -2.8812 -3.6384
O -0.1225 1.3523 4.4507
H -2.8253 -3.3289 -3.0543
H 0.1348 -1.1081 7.1931
H 2.0675 0.6608 2.3781
O -0.8456 -0.4396 3.2200
H -3.0037 -2.4807 -1.5206
C -0.3753 0.1911 4.3252
H 2.2552 0.2062 -0.7752
H 0.4228 3.6047 0.8506
H 1.2226 -0.6466 -2.7062
C 0.0591 -1.5029 -1.1629
H 1.7676 3.5678 2.0072
H -0.2878 1.6684 0.0058
C 0.9346 2.9995 1.6026
H -1.9354 1.9268 -1.4659
H 0.9803 -1.9527 -0.7732
C 0.4593 1.2745 -4.2893
C 1.2701 -0.9312 1.6793
H -0.0792 1.9240 -4.9791
P -0.6906 -2.9919 -2.0478
C 0.1701 -0.2565 6.5241
F -1.7997 -0.3084 -0.3419
H 0.9277 0.4817 -4.8722
C -0.7091 -1.0668 0.0753
P -0.7442 0.5495 -3.1010
O 1.5025 1.8409 0.9920
H 1.2382 1.8607 -3.7981
H 0.2481 2.7237 2.3999
C 1.3082 0.6782 -1.0522
C 0.0974 -0.1632 1.0445
C 0.5156 -0.2621 -1.9661
C 0.0709 -2.8069 -3.7121
H 1.5710 1.6005 -1.5722
C 0.5896 1.0613 0.2332